## Calculated bonds broken and formed (isolated molecules, 298.15 K, bond dissociation enthalpies in kJ/mol, machine-learned potential, ±2 kJ/mol)

CS(=O)COP(=O)(O)OP(=O)(O)O + F → CS(=O)CF + O=P(O)(O)OP(=O)(O)O
Broken: C-O in CS(=O)COP(=O)(O)OP(=O)(O)O 427.8, F-H in F 570.3
Formed: C-F in CS(=O)CF 450.7, O-H in O=P(O)(O)OP(=O)(O)O 500.6
ΔH = 998.1 - 951.3 = 46.8 kJ/mol

NC(=O)COP(=O)(O)OP(=O)(O)O + CCl → C + NC(=O)C(Cl)OP(=O)(O)OP(=O)(O)O
Broken: H-C in NC(=O)COP(=O)(O)OP(=O)(O)O 385.8, C-Cl in CCl 349.7
Formed: H-C in C 438.0, C-Cl in NC(=O)C(Cl)OP(=O)(O)OP(=O)(O)O 295.7
ΔH = 735.5 - 733.7 = 1.8 kJ/mol